# Dissociation curves (computed, isolated molecules, molecules kept rigid in the shapes that they have in contact, zero with the same shapes far apart, from a machine-learned potential, ±0.1 kcal/mol)

## C#CC[C@@H](C)N and CBr, C···Br

| distance (Å) | energy (kcal/mol) |
| --- | --- |
| 3.44 | -3.4 |
| 3.64 | -4.2 |
| 3.84 | -4.4 |
| 4.04 | -4.2 |
| 4.24 | -3.9 |
| 4.54 | -3.3 |
| 4.84 | -2.7 |
| 5.34 | -1.8 |
| 5.84 | -1.2 |
| 6.84 | -0.6 |
| 7.84 | -0.3 |
| 9.84 | -0.1 |

## c1ccncc1 and NC(N)=O, N···H

| distance (Å) | energy (kcal/mol) |
| --- | --- |
| 1.61 | -3.2 |
| 1.81 | -7.9 |
| 2.01 | -9.0 |
| 2.21 | -8.4 |
| 2.41 | -7.3 |
| 2.71 | -5.4 |
| 3.01 | -4.0 |
| 3.51 | -2.3 |
| 4.01 | -1.4 |
| 5.01 | -0.5 |
| 6.01 | -0.2 |
| 8.01 | 0.0 |

## C[C@@H](F)CC#N and c1ccoc1, C···C

| distance (Å) | energy (kcal/mol) |
| --- | --- |
| 3.05 | -2.2 |
| 3.25 | -4.3 |
| 3.45 | -4.8 |
| 3.65 | -4.5 |
| 3.85 | -4.0 |
| 4.15 | -3.1 |
| 4.45 | -2.4 |
| 4.95 | -1.5 |
| 5.45 | -1.0 |
| 6.45 | -0.4 |
| 7.45 | -0.2 |
| 9.45 | -0.1 |

## COCCC=S and OC=O, S···H

| distance (Å) | energy (kcal/mol) |
| --- | --- |
| 1.88 | -3.0 |
| 2.08 | -7.5 |
| 2.28 | -8.5 |
| 2.48 | -8.0 |
| 2.68 | -6.9 |
| 2.98 | -5.2 |
| 3.28 | -3.8 |
| 3.78 | -2.3 |
| 4.28 | -1.4 |
| 5.28 | -0.6 |
| 6.28 | -0.3 |
| 8.28 | -0.1 |

## O=[N+]([O-])C1=CC1 and O, C···O

| distance (Å) | energy (kcal/mol) |
| --- | --- |
| 2.57 | -3.7 |
| 2.77 | -6.1 |
| 2.97 | -6.6 |
| 3.17 | -6.3 |
| 3.37 | -5.6 |
| 3.67 | -4.5 |
| 3.97 | -3.5 |
| 4.47 | -2.2 |
| 4.97 | -1.4 |
| 5.97 | -0.7 |
| 6.97 | -0.4 |
| 8.97 | -0.1 |

## CC#N and O=c1cccc[nH]1, N···H

| distance (Å) | energy (kcal/mol) |
| --- | --- |
| 1.66 | -4.5 |
| 1.86 | -9.3 |
| 2.06 | -10.3 |
| 2.26 | -9.8 |
| 2.46 | -8.7 |
| 2.76 | -6.8 |
| 3.06 | -5.3 |
| 3.56 | -3.5 |
| 4.06 | -2.4 |
| 5.06 | -1.3 |
| 6.06 | -0.7 |
| 8.06 | -0.3 |